Relaxed molecules, calculated positions (Å). Atoms in the order of the SMILES, hydrogens last

| atom | x (Å) | y (Å) | z (Å) |
| --- | --- | --- | --- |
| C1 | 3.037 | 2.772 | -0.441 |
| C2 | 2.555 | 1.740 | -0.048 |
| C3 | 1.936 | 0.497 | 0.405 |
| C4 | 0.539 | 0.327 | -0.182 |
| C5 | -0.112 | -0.954 | 0.261 |
| O6 | 0.390 | -1.702 | 1.071 |
| C7 | -1.454 | -1.333 | -0.356 |
| O8 | -1.919 | -2.527 | 0.192 |
| C9 | -2.488 | -0.230 | -0.202 |
| Cl10 | -2.620 | 0.306 | 1.493 |
| H11 | 3.474 | 3.679 | -0.778 |
| H12 | 1.876 | 0.487 | 1.493 |
| H13 | 2.561 | -0.350 | 0.123 |
| H14 | -0.102 | 1.156 | 0.125 |
| H15 | 0.570 | 0.350 | -1.274 |
| H16 | -1.290 | -1.459 | -1.436 |
| H17 | -1.261 | -2.791 | 0.851 |
| H18 | -3.460 | -0.610 | -0.496 |
| H19 | -2.235 | 0.640 | -0.801 |

SMILES: C#CCCC(=O)[C@@H](O)CCl

| atom | x (Å) | y (Å) | z (Å) |
| --- | --- | --- | --- |
| F1 | 2.161 | 0.497 | -0.534 |
| C2 | 0.920 | 0.313 | -1.122 |
| C3 | -0.071 | -0.011 | -0.059 |
| C4 | -1.414 | -0.290 | -0.058 |
| N5 | -1.812 | -0.508 | 1.227 |
| N6 | -0.787 | -0.378 | 2.016 |
| N7 | 0.268 | -0.076 | 1.244 |
| H8 | 1.009 | -0.499 | -1.843 |
| H9 | 0.658 | 1.232 | -1.642 |
| H10 | -2.106 | -0.347 | -0.878 |
| H11 | 1.174 | 0.069 | 1.651 |

SMILES: FCc1cnn[nH]1